Conformers (computed, gas phase, atoms numbered as in the SMILES, hydrogens last, ±0.1 kcal/mol):

FC(F)[C@@H]1CC[C@@H](Cl)C1

conformer	shape	energy above the lowest (kcal/mol)
1	F1-C2-C4-C5 58°	0.00
2	F1-C2-C4-C5 -178°	1.13

FC(F)[C@@H]1CC[C@H](Cl)C1

conformer	shape	energy above the lowest (kcal/mol)
1	F1-C2-C4-C5 -179°	0.00
2	F1-C2-C4-C5 178°	1.38
3	F1-C2-C4-C5 64°	1.58